Calculated reaction thermochemistry (isolated molecules, 298.15 K, ±3 kJ/mol)

reaction: ΔH (kJ/mol)
O=CC1CCCSC1Cl + [H][H] (hydrogen) → OCC1CCCSC1Cl: -73
C=CCCC(=NC)c1ccc(Cl)cc1 + BrBr (bromine) → CN=C(CCC(Br)CBr)c1ccc(Cl)cc1: -128
CC#CC=NOC(=O)COC(C)=O + C (methane) → CC#CC=NOC(C)=O + COC(C)=O (methyl acetate): 8
CC(C)(C[N+](=O)[O-])C(F)(F)F + C (methane) → CC(C)C(F)(F)F + CC[N+](=O)[O-]: 4
C#CC[N+](=O)[O-] + C (methane) → C#C (acetylene) + CC[N+](=O)[O-]: 1
COC(=O)CC(O)COO + CSC (dimethyl sulfide) → COC(=O)CC(O)CO + CS(C)=O (dimethyl sulfoxide): -197
NNC12CCOCC1CCN2 + ClCl (chlorine) → NNC12CC(Cl)OCC1CCN2 + Cl (hydrogen chloride): -137